Vibrations (calculated, gas phase, harmonic)

COc1ccc(/C(C)=C/c2ccc(Cl)cc2)cc1, C16H15ClO:

Harmonic vibrations (cm^-1): 28, 31, 49, 69, 90, 111, 155, 175, 193, 234, 252, 274, 301, 316, 337, 381, 411, 420, 425, 449, 490, 504, 522, 555, 572, 641, 646, 690, 715, 737, 758, 819, 821, 833, 842, 847, 852, 894, 950, 968, 978, 984, 988, 1028, 1034, 1059, 1079, 1096, 1120, 1122, 1135, 1183, 1197, 1201, 1214, 1231, 1278, 1293, 1307, 1328, 1333, 1340, 1374, 1415, 1429, 1452, 1480, 1498, 1500, 1506, 1518, 1529, 1555, 1608, 1620, 1642, 1660, 1684, 3021, 3031, 3089, 3096, 3139, 3153, 3158, 3179, 3188, 3191, 3196, 3206, 3211, 3213, 3219
Zero-point energy: 698 kJ/mol
Entropy at 298.15 K (vibrations below 60 cm^-1 counted as 60): 541.8 J/(mol K)
Rotational constants (GHz): 1.866, 0.110, 0.105

COc1ccc(/C(C)=C\c2ccc(Cl)cc2)cc1, C16H15ClO:

Harmonic vibrations (cm^-1): 22, 35, 46, 67, 102, 119, 145, 169, 190, 215, 249, 263, 281, 298, 320, 380, 409, 416, 425, 443, 503, 511, 516, 573, 586, 638, 650, 684, 708, 730, 747, 819, 828, 832, 842, 848, 854, 887, 956, 967, 977, 986, 1022, 1031, 1034, 1064, 1078, 1101, 1120, 1126, 1129, 1183, 1195, 1199, 1213, 1233, 1246, 1285, 1306, 1326, 1332, 1335, 1399, 1415, 1432, 1443, 1480, 1485, 1496, 1507, 1517, 1529, 1554, 1609, 1618, 1641, 1660, 1693, 3022, 3030, 3090, 3092, 3125, 3138, 3159, 3177, 3179, 3185, 3198, 3206, 3211, 3213, 3219
Zero-point energy: 697 kJ/mol
Entropy at 298.15 K (vibrations below 60 cm^-1 counted as 60): 544.3 J/(mol K)
Rotational constants (GHz): 0.501, 0.219, 0.163

COc1ccc(/C=C(\C)C2CCC2)cc1, C14H18O:

Harmonic vibrations (cm^-1): 37, 44, 63, 87, 100, 140, 167, 191, 214, 240, 266, 276, 331, 362, 420, 433, 445, 491, 535, 540, 566, 641, 656, 725, 758, 787, 794, 826, 835, 856, 882, 911, 938, 940, 957, 964, 978, 993, 1030, 1040, 1049, 1077, 1085, 1127, 1139, 1183, 1195, 1198, 1208, 1214, 1246, 1253, 1256, 1260, 1273, 1284, 1288, 1331, 1336, 1359, 1395, 1420, 1446, 1480, 1483, 1491, 1493, 1498, 1506, 1517, 1518, 1552, 1621, 1662, 1707, 3017, 3020, 3024, 3054, 3062, 3068, 3080, 3087, 3114, 3119, 3133, 3134, 3144, 3156, 3175, 3193, 3205, 3218
Zero-point energy: 751 kJ/mol
Entropy at 298.15 K (vibrations below 60 cm^-1 counted as 60): 505.7 J/(mol K)
Rotational constants (GHz): 1.988, 0.222, 0.209